## Snake of single atoms of Si, Si12, calculated

Start (Å):
Si 0.08 -0.03 0.01
Si 0.96 1.57 -0.03
Si 2.50 2.49 0.05
Si 3.96 1.31 0.06
Si 4.96 -0.26 0.04
Si 6.10 -1.85 -0.00
Si 7.58 -2.57 0.04
Si 8.96 -1.16 -0.04
Si 9.76 0.59 0.08
Si 11.07 2.04 0.04
Si 12.68 2.33 0.04
Si 13.90 0.80 0.03

Relaxed: Si12
Energy released: 706 kcal/mol, ±2%

Relaxed positions (Å):
Si 3.57 0.07 0.07
Si 5.07 1.73 0.98
Si 6.29 2.65 -0.99
Si 5.30 0.48 -1.54
Si 5.50 -1.06 0.91
Si 6.93 -1.19 -1.01
Si 9.01 -2.01 -1.68
Si 9.23 -0.09 -0.50
Si 6.57 0.45 2.50
Si 7.19 0.83 0.25
Si 8.84 2.38 -0.40
Si 9.01 1.04 1.72

* * *

## Wheel of single atoms of S, S27

Start (Å):
S (6.64, -0.09, -0.04); S (5.99, 2.23, 0.06); S (4.83, 4.12, 0.07); S (3.31, 5.65, 0.06); S (1.06, 6.22, -0.03); S (-1.03, 6.31, 0.04); S (-3.20, 5.73, 0.07); S (-4.77, 4.19, -0.08); S (-5.95, 2.18, -0.03); S (-6.55, -0.00, -0.12); S (-6.07, -2.13, 0.05); S (-4.87, -4.00, 0.01); S (-3.30, -5.74, -0.03); S (-1.07, -6.14, -0.04); S (1.09, -6.35, 0.04); S (3.19, -5.72, 0.04); S (4.87, -4.07, 0.09); S (5.99, -2.16, -0.04); S (-4.40, -0.04, 0.06); S (-2.09, 0.04, -0.03); S (0.03, 0.03, -0.01); S (2.21, 0.04, 0.02); S (4.30, -0.01, -0.06); S (0.01, -4.43, 0.00); S (-0.09, -2.15, -0.06); S (0.03, 2.18, -0.04); S (-0.05, 4.40, 0.04)

Relaxed: S5, 3 S4, 2 S3 and 2 S2
Energy released: 449 kcal/mol, ±2%

Relaxed positions (Å):
S (4.21, 2.33, 1.93); S (4.53, 2.38, 0.04); S (3.75, 4.12, -0.75); S (4.03, 4.10, -2.65); S (1.90, 6.83, -1.93); S (0.14, 7.04, -0.86); S (-1.59, 4.51, 0.96); S (-3.19, 3.52, 1.09); S (-4.82, 0.54, 2.73); S (-4.86, 0.16, 0.85); S (-5.47, -2.27, -0.24); S (-5.61, -2.53, -2.14); S (-2.95, -4.70, -1.05); S (-1.34, -5.62, -0.64); S (1.82, -7.36, 0.07); S (3.44, -6.39, -0.11); S (3.45, -2.85, 0.21); S (3.80, -1.06, 0.74); S (-3.63, -1.44, 0.31); S (-1.25, 0.50, 1.64); S (-0.65, 0.81, -0.15); S (1.17, -2.17, 2.17); S (2.22, -0.58, 2.09); S (0.21, -4.18, -0.82); S (-0.67, -2.58, -1.32); S (0.86, 1.96, -0.36); S (0.60, 5.24, -1.78)

Heated to 2200 K, 1.5 ps at each temperature: 7 S3 and 3 S2